# Conformers of CO/C(Cc1ccc(Cl)cc1)=N/CCC(=O)O, calculated (gas phase, atoms numbered as in the SMILES, hydrogens last, ±0.004 eV)

{"conformer": "1", "shape": "C1-O2-C3-C4 180°; O2-C3-C4-C5 110°; C3-C4-C5-C6 -33°; C3-N12-C13-C14 -123°; N12-C13-C14-C15 71°", "energy_above_the_lowest_ev": 0.000}
{"conformer": "2", "shape": "C1-O2-C3-C4 -178°; O2-C3-C4-C5 108°; C3-C4-C5-C6 119°; C3-N12-C13-C14 104°; N12-C13-C14-C15 -174°", "energy_above_the_lowest_ev": 0.020}
{"conformer": "3", "shape": "C1-O2-C3-C4 -178°; O2-C3-C4-C5 95°; C3-C4-C5-C6 -54°; C3-N12-C13-C14 154°; N12-C13-C14-C15 61°; hydrogen bond O17-H···N12 1.78 Å", "energy_above_the_lowest_ev": 0.036}
{"conformer": "4", "shape": "C1-O2-C3-C4 -178°; O2-C3-C4-C5 107°; C3-C4-C5-C6 -53°; C3-N12-C13-C14 -155°; N12-C13-C14-C15 -61°; hydrogen bond O17-H···N12 1.78 Å", "energy_above_the_lowest_ev": 0.037}
{"conformer": "5", "shape": "C1-O2-C3-C4 -177°; O2-C3-C4-C5 95°; C3-C4-C5-C6 -62°; C3-N12-C13-C14 -178°; N12-C13-C14-C15 -180°", "energy_above_the_lowest_ev": 0.066}